Computed conformers (gas phase, atoms numbered as in the SMILES, hydrogens last, ±0.1 kcal/mol):

c1cnc2c(OCC3CCSCC3)cncc2c1

| conformer | shape | energy above the lowest (kcal/mol) |
| --- | --- | --- |
| 1 | C4-C5-O6-C7 -176°; C5-O6-C7-C8 177°; O6-C7-C8-C9 174°; C7 on C8 equatorial | 0.00 |
| 2 | C4-C5-O6-C7 -177°; C5-O6-C7-C8 178°; O6-C7-C8-C9 64°; C7 on C8 equatorial | 0.34 |
| 3 | C4-C5-O6-C7 -176°; C5-O6-C7-C8 78°; O6-C7-C8-C9 59°; C7 on C8 equatorial | 1.13 |
| 4 | C4-C5-O6-C7 -69°; C5-O6-C7-C8 162°; O6-C7-C8-C9 -63°; C7 on C8 equatorial | 1.22 |
| 5 | C4-C5-O6-C7 52°; C5-O6-C7-C8 149°; O6-C7-C8-C9 172°; C7 on C8 equatorial | 1.52 |

c1cnc2c(SCc3ccnnn3)cccc2c1

| conformer | shape | energy above the lowest (kcal/mol) |
| --- | --- | --- |
| 1 | C4-C5-S6-C7 -175°; C5-S6-C7-C8 68°; S6-C7-C8-C9 50° | 0.00 |
| 2 | C4-C5-S6-C7 -59°; C5-S6-C7-C8 -52°; S6-C7-C8-C9 98° | 0.97 |
| 3 | C4-C5-S6-C7 62°; C5-S6-C7-C8 55°; S6-C7-C8-C9 73° | 1.02 |
| 4 | C4-C5-S6-C7 -61°; C5-S6-C7-C8 -52°; S6-C7-C8-C9 -68° | 1.04 |
| 5 | C4-C5-S6-C7 100°; C5-S6-C7-C8 -59°; S6-C7-C8-C9 -57° | 2.34 |

c1cnc2c(c1)[C@@H]1CC[C@@H]1C2

| conformer | shape | energy above the lowest (kcal/mol) |
| --- | --- | --- |
| 1 | differs in other angles | 0.00 |
| 2 | differs in other angles | 1.82 |

c1cnc2c(c1)[C@@H]1CCCC[C@@H]1SC2

| conformer | shape | energy above the lowest (kcal/mol) |
| --- | --- | --- |
| 1 | C5 on C7 equatorial; S13 on C12 axial | 0.00 |
| 2 | C5 on C7 axial; S13 on C12 equatorial | 1.76 |
| 3 | differs in other angles | 5.20 |
| 4 | differs in other angles | 7.26 |